**Computed conformers (isolated molecules, atoms numbered as in the SMILES, hydrogens last, ±0.004 eV)**

CC(C)C[C@H](N)CCl

conformer,shape,relative energy (eV)
1,C1-C2-C4-C5 178°; C2-C4-C5-N6 -61°; C4-C5-N6-H19 -177°; C4-C5-C7-Cl8 -175°,0.000
2,C1-C2-C4-C5 57°; C2-C4-C5-N6 179°; C4-C5-N6-H19 54°; C4-C5-C7-Cl8 60°,0.030

CS(=O)(=O)c1cnc(O)cc1OC(=O)[C@@H]1C[C@H](C(F)(F)F)C1

conformer,shape,relative energy (eV)
1,C1-S2-C5-C6 -83°; N7-C8-O9-H27 -1°; C10-C11-O12-C13 117°; C11-O12-C13-O14 -9°; O12-C13-C15-C16 -112°,0.000
2,C1-S2-C5-C6 -82°; N7-C8-O9-H27 0°; C10-C11-O12-C13 119°; C11-O12-C13-O14 -13°; O12-C13-C15-C16 164°,0.017
3,C1-S2-C5-C6 -83°; N7-C8-O9-H27 0°; C10-C11-O12-C13 120°; C11-O12-C13-O14 -11°; O12-C13-C15-C16 55°,0.023
4,C1-S2-C5-C6 -112°; N7-C8-O9-H27 -1°; C10-C11-O12-C13 -67°; C11-O12-C13-O14 4°; O12-C13-C15-C16 66°,0.027
5,C1-S2-C5-C6 -112°; N7-C8-O9-H27 -1°; C10-C11-O12-C13 -83°; C11-O12-C13-O14 9°; O12-C13-C15-C16 -155°,0.034